# Enthalpies of isomers, calculated (isolated molecules, 298.15 K)

## C11H15NO (±0.01 eV)

isomer: relative enthalpy (eV)
COC/C=N/CCc1ccccc1: 0.000
COC/C=N\CCc1ccccc1: 0.123

## C16H27N3O5 (±0.015 eV)

COC(=O)[C@H]1COCCC[C@H]1CN(C(N)=O)[C@H]1CCC[C@H]1C(N)=O: 0.000
COC(=O)[C@H]1COCCC[C@H]1CN(C(N)=O)[C@H]1CCC[C@@H]1C(N)=O: 0.044
COC(=O)[C@H]1COCCC[C@H]1CN(C(N)=O)[C@@H]1CCC[C@@H]1C(N)=O: 0.077
COC(=O)[C@H]1COCCC[C@H]1CN(C(N)=O)[C@@H]1CCC[C@H]1C(N)=O: 0.153

## C15H26OS (±0.03 eV)

C1CC[C@H](C[C@H]2C[C@@H]3CCSC[C@H]3C2)COC1: 0.000
C1CC[C@H]2C[C@@H]3CCSC[C@H]3CCC[C@H]2OC1: 0.129
C1CC[C@H]2CCCSCC[C@]23CCC[C@@H]3OC1: 0.547
C1CC[C@H]2[C@@H](CC1)O[C@@H]2C[C@H]1CCCSCC1: 0.582

## C5H8O3S (±0.008 eV)

C[S@](=O)[C@H](O)/C=C/C=O: 0.000
C[S@](=O)[C@@H](O)/C=C\C=O: 0.012
C[S@](=O)[C@@H](O)/C=C/C=O: 0.030
C[S@](=O)[C@H](O)/C=C\C=O: 0.095